## Calculated electron affinities of radicals (isolated molecules, 298.15 K, machine-learned potential, ±2 kJ/mol)

radical: anion; electron affinity (kJ/mol)
- O=C(OCC(F)(F)F)[C](O)O: O=C(OCC(F)(F)F)[C-](O)O; 132.1
- O=C(OCC(F)(F)F)[C](O)F: O=C(OCC(F)(F)F)[C-](O)F; 162.8
- O=C(OCC(F)(F)F)[C](O)Cc1ccccc1: O=C(OCC(F)(F)F)[C-](O)Cc1ccccc1; 163.2
- O=C(OCC(F)(F)F)[C](O)CO: O=C(OCC(F)(F)F)[C-](O)CO; 185.8
- [O]C(Cc1ccccc1)C(=O)OCC(F)(F)F: O=C(OCC(F)(F)F)C([O-])Cc1ccccc1; 273.4
- [O]CC(O)C(=O)OCC(F)(F)F: O=C(OCC(F)(F)F)C(O)C[O-]; 283.6
- [O]C(CO)C(=O)OCC(F)(F)F: O=C(OCC(F)(F)F)C([O-])CO; 301.4
- [O]C(O)C(=O)OCC(F)(F)F: O=C(OCC(F)(F)F)C([O-])O; 302.4
- [O]C(F)C(=O)OCC(F)(F)F: O=C(OCC(F)(F)F)C([O-])F; 336.4